Computed reaction energies (isolated molecules, 298.15 K, machine-learned potential, ±3 kJ/mol)

{"reaction": "N#Cc1cccc(OCSCCl)c1 + Cl -> CSCOc1cccc(C#N)c1 + ClCl", "type": "reverse of the chlorination of a saturated carbon", "delta_h_kj_per_mol": 113.2, "delta_g_kj_per_mol": 108.5}
{"reaction": "CSCOc1cc(C#N)ccc1[N+](=O)[O-] + O -> CSCOc1cccc(C#N)c1 + O[N+](=O)[O-]", "type": "reverse of the nitration of the aromatic ring with nitric acid", "delta_h_kj_per_mol": 99.2, "delta_g_kj_per_mol": 92.9}
{"reaction": "CSCOc1cccc(C#N)c1Cl + Cl -> CSCOc1cccc(C#N)c1 + ClCl", "type": "reverse of the chlorination of the aromatic ring", "delta_h_kj_per_mol": 107.9, "delta_g_kj_per_mol": 105.0}
{"reaction": "CS(=O)COc1cccc(C#N)c1 + O -> CSCOc1cccc(C#N)c1 + OO", "type": "reverse of the oxidation of the sulfur atom with hydrogen peroxide", "delta_h_kj_per_mol": 204.1, "delta_g_kj_per_mol": 196.3}
{"reaction": "CSCOc1cccc(C(N)=O)c1 -> CSCOc1cccc(C#N)c1 + O", "type": "reverse of the addition of water to the C≡N bond", "delta_h_kj_per_mol": 74.7, "delta_g_kj_per_mol": 26.8}
{"reaction": "C#N + CSCOc1cccc(C)c1 -> CSCOc1cccc(C#N)c1 + C", "type": "reverse of the exchange of groups with methane", "delta_h_kj_per_mol": -37.3, "delta_g_kj_per_mol": -32.5}
{"reaction": "CSCOc1ccc(Cl)c(C#N)c1 + Cl -> CSCOc1cccc(C#N)c1 + ClCl", "type": "reverse of the chlorination of the aromatic ring", "delta_h_kj_per_mol": 112.4, "delta_g_kj_per_mol": 109.8}
{"reaction": "CSC(Cl)Oc1cccc(C#N)c1 + Cl -> CSCOc1cccc(C#N)c1 + ClCl", "type": "reverse of the chlorination of a saturated carbon", "delta_h_kj_per_mol": 117.3, "delta_g_kj_per_mol": 114.1}
{"reaction": "CSCOc1cccc(C)c1 + O=CO -> CSCOc1cccc(C(=O)O)c1 + C", "type": "reverse of the exchange of groups with methane", "delta_h_kj_per_mol": -42.4, "delta_g_kj_per_mol": -30.4}
{"reaction": "CSCOc1cc(C(=O)O)cc([N+](=O)[O-])c1 + O -> CSCOc1cccc(C(=O)O)c1 + O[N+](=O)[O-]", "type": "reverse of the nitration of the aromatic ring with nitric acid", "delta_h_kj_per_mol": 122.2, "delta_g_kj_per_mol": 115.6}
{"reaction": "CS(=O)COc1cccc(C(=O)O)c1 + O -> CSCOc1cccc(C(=O)O)c1 + OO", "type": "reverse of the oxidation of the sulfur atom with hydrogen peroxide", "delta_h_kj_per_mol": 203.5, "delta_g_kj_per_mol": 196.7}
{"reaction": "CSCOc1ccccc1 + O=C=O -> CSCOc1cccc(C(=O)O)c1", "type": "reverse of the loss of carbon dioxide", "delta_h_kj_per_mol": 15.6, "delta_g_kj_per_mol": 61.0}
{"reaction": "CNC(=O)c1cccc(OCSC)c1 + O -> CSCOc1cccc(C(=O)O)c1 + CN", "type": "reverse of the condensation of the acid with methylamine", "delta_h_kj_per_mol": 24.6, "delta_g_kj_per_mol": 21.6}
{"reaction": "O=C(O)c1cccc(OCSCCl)c1 + Cl -> CSCOc1cccc(C(=O)O)c1 + ClCl", "type": "reverse of the chlorination of a saturated carbon", "delta_h_kj_per_mol": 109.0, "delta_g_kj_per_mol": 104.6}
{"reaction": "CSC(Cl)Oc1cccc(C(=O)O)c1 + Cl -> CSCOc1cccc(C(=O)O)c1 + ClCl", "type": "reverse of the chlorination of a saturated carbon", "delta_h_kj_per_mol": 118.4, "delta_g_kj_per_mol": 115.2}
{"reaction": "COC(=O)c1cccc(OCSC)c1 + O -> CSCOc1cccc(C(=O)O)c1 + CO", "type": "reverse of the esterification with methanol", "delta_h_kj_per_mol": 20.6, "delta_g_kj_per_mol": 15.2}
{"reaction": "CS(=O)COc1cccc(C(C)(C)C)c1 + O -> CSCOc1cccc(C(C)(C)C)c1 + OO", "type": "reverse of the oxidation of the sulfur atom with hydrogen peroxide", "delta_h_kj_per_mol": 210.4, "delta_g_kj_per_mol": 201.9}
{"reaction": "CSCOc1cc(C(C)(C)C)ccc1[N+](=O)[O-] + O -> CSCOc1cccc(C(C)(C)C)c1 + O[N+](=O)[O-]", "type": "reverse of the nitration of the aromatic ring with nitric acid", "delta_h_kj_per_mol": 110.8, "delta_g_kj_per_mol": 104.0}
{"reaction": "CC(C)C + CSCOc1cccc(C)c1 -> CSCOc1cccc(C(C)(C)C)c1 + C", "type": "reverse of the exchange of groups with methane", "delta_h_kj_per_mol": -13.8, "delta_g_kj_per_mol": -0.9}
{"reaction": "CSCOc1cc(Cl)cc(C(C)(C)C)c1 + Cl -> CSCOc1cccc(C(C)(C)C)c1 + ClCl", "type": "reverse of the chlorination of the aromatic ring", "delta_h_kj_per_mol": 124.0, "delta_g_kj_per_mol": 121.4}
{"reaction": "CSCOc1cccc(C(C)(C)CCl)c1 + Cl -> CSCOc1cccc(C(C)(C)C)c1 + ClCl", "type": "reverse of the chlorination of a saturated carbon", "delta_h_kj_per_mol": 119.6, "delta_g_kj_per_mol": 116.1}
{"reaction": "CSCOc1cc(C(C)(C)C)ccc1Cl + Cl -> CSCOc1cccc(C(C)(C)C)c1 + ClCl", "type": "reverse of the chlorination of the aromatic ring", "delta_h_kj_per_mol": 117.6, "delta_g_kj_per_mol": 115.0}
{"reaction": "CSCOc1ccc([N+](=O)[O-])c(C(C)(C)C)c1 + O -> CSCOc1cccc(C(C)(C)C)c1 + O[N+](=O)[O-]", "type": "reverse of the nitration of the aromatic ring with nitric acid", "delta_h_kj_per_mol": 100.6, "delta_g_kj_per_mol": 93.6}
{"reaction": "CSC(Cl)Oc1cccc(C(C)(C)C)c1 + Cl -> CSCOc1cccc(C(C)(C)C)c1 + ClCl", "type": "reverse of the chlorination of a saturated carbon", "delta_h_kj_per_mol": 120.8, "delta_g_kj_per_mol": 117.2}
{"reaction": "CC(=O)c1cccc(OCS(C)=O)c1 + O -> CSCOc1cccc(C(C)=O)c1 + OO", "type": "reverse of the oxidation of the sulfur atom with hydrogen peroxide", "delta_h_kj_per_mol": 202.4, "delta_g_kj_per_mol": 196.7}
{"reaction": "CSCOc1cc(Cl)cc(C(C)=O)c1 + Cl -> CSCOc1cccc(C(C)=O)c1 + ClCl", "type": "reverse of the chlorination of the aromatic ring", "delta_h_kj_per_mol": 119.4, "delta_g_kj_per_mol": 117.0}
{"reaction": "CC + CSCOc1cccc(C=O)c1 -> CSCOc1cccc(C(C)=O)c1 + C", "type": "reverse of the exchange of groups with methane", "delta_h_kj_per_mol": -38.2, "delta_g_kj_per_mol": -34.4}
{"reaction": "CSCOc1cccc(C(C)=NO)c1 + O -> CSCOc1cccc(C(C)=O)c1 + NO", "type": "reverse of the oxime formation", "delta_h_kj_per_mol": 41.2, "delta_g_kj_per_mol": 36.2}
{"reaction": "CSCOc1cc(C(C)=O)cc([N+](=O)[O-])c1 + O -> CSCOc1cccc(C(C)=O)c1 + O[N+](=O)[O-]", "type": "reverse of the nitration of the aromatic ring with nitric acid", "delta_h_kj_per_mol": 120.4, "delta_g_kj_per_mol": 114.0}
{"reaction": "CSCOc1cccc(C(=O)CCl)c1 + Cl -> CSCOc1cccc(C(C)=O)c1 + ClCl", "type": "reverse of the chlorination of a saturated carbon", "delta_h_kj_per_mol": 100.5, "delta_g_kj_per_mol": 96.9}
{"reaction": "CSCOc1cccc(C(C)=O)c1[N+](=O)[O-] + O -> CSCOc1cccc(C(C)=O)c1 + O[N+](=O)[O-]", "type": "reverse of the nitration of the aromatic ring with nitric acid", "delta_h_kj_per_mol": 89.0, "delta_g_kj_per_mol": 80.8}
{"reaction": "CSCOc1cccc(C(C)O)c1 -> CSCOc1cccc(C(C)=O)c1 + [H][H]", "type": "reverse of the hydrogenation of the C=O bond", "delta_h_kj_per_mol": 49.5, "delta_g_kj_per_mol": 13.1}
{"reaction": "CSCOc1cc(C(C)C)ccc1[N+](=O)[O-] + O -> CSCOc1cccc(C(C)C)c1 + O[N+](=O)[O-]", "type": "reverse of the nitration of the aromatic ring with nitric acid", "delta_h_kj_per_mol": 110.6, "delta_g_kj_per_mol": 103.8}
{"reaction": "CSCOc1cc(Cl)cc(C(C)C)c1 + Cl -> CSCOc1cccc(C(C)C)c1 + ClCl", "type": "reverse of the chlorination of the aromatic ring", "delta_h_kj_per_mol": 124.1, "delta_g_kj_per_mol": 121.5}
{"reaction": "CC(C)c1cccc(OCS(C)=O)c1 + O -> CSCOc1cccc(C(C)C)c1 + OO", "type": "reverse of the oxidation of the sulfur atom with hydrogen peroxide", "delta_h_kj_per_mol": 209.4, "delta_g_kj_per_mol": 200.8}
{"reaction": "CSCOc1cccc(C(C)CCl)c1 + Cl -> CSCOc1cccc(C(C)C)c1 + ClCl", "type": "reverse of the chlorination of a saturated carbon", "delta_h_kj_per_mol": 119.8, "delta_g_kj_per_mol": 117.2}
{"reaction": "CSCOc1cccc(C(C)(C)Cl)c1 + Cl -> CSCOc1cccc(C(C)C)c1 + ClCl", "type": "reverse of the chlorination of a saturated carbon", "delta_h_kj_per_mol": 131.7, "delta_g_kj_per_mol": 125.9}
{"reaction": "CSCOc1cc(C(C)C)ccc1Cl + Cl -> CSCOc1cccc(C(C)C)c1 + ClCl", "type": "reverse of the chlorination of the aromatic ring", "delta_h_kj_per_mol": 111.8, "delta_g_kj_per_mol": 109.8}
{"reaction": "CSCOc1cc(C(C)C)cc([N+](=O)[O-])c1 + O -> CSCOc1cccc(C(C)C)c1 + O[N+](=O)[O-]", "type": "reverse of the nitration of the aromatic ring with nitric acid", "delta_h_kj_per_mol": 130.1, "delta_g_kj_per_mol": 123.4}
{"reaction": "CCC + CSCOc1cccc(C)c1 -> CSCOc1cccc(C(C)C)c1 + C", "type": "reverse of the exchange of groups with methane", "delta_h_kj_per_mol": -17.1, "delta_g_kj_per_mol": -6.1}
{"reaction": "CSCOc1cc(C(F)(F)F)ccc1Cl + Cl -> CSCOc1cccc(C(F)(F)F)c1 + ClCl", "type": "reverse of the chlorination of the aromatic ring", "delta_h_kj_per_mol": 114.7, "delta_g_kj_per_mol": 112.1}
{"reaction": "CSCOc1cccc(C)c1 + FC(F)F -> CSCOc1cccc(C(F)(F)F)c1 + C", "type": "reverse of the exchange of groups with methane", "delta_h_kj_per_mol": -22.8, "delta_g_kj_per_mol": -11.6}
{"reaction": "CSC(Cl)Oc1cccc(C(F)(F)F)c1 + Cl -> CSCOc1cccc(C(F)(F)F)c1 + ClCl", "type": "reverse of the chlorination of a saturated carbon", "delta_h_kj_per_mol": 118.1, "delta_g_kj_per_mol": 114.8}
{"reaction": "CSCOc1cc(C(F)(F)F)ccc1[N+](=O)[O-] + O -> CSCOc1cccc(C(F)(F)F)c1 + O[N+](=O)[O-]", "type": "reverse of the nitration of the aromatic ring with nitric acid", "delta_h_kj_per_mol": 101.4, "delta_g_kj_per_mol": 94.9}
{"reaction": "FC(F)(F)c1cccc(OCSCCl)c1 + Cl -> CSCOc1cccc(C(F)(F)F)c1 + ClCl", "type": "reverse of the chlorination of a saturated carbon", "delta_h_kj_per_mol": 112.8, "delta_g_kj_per_mol": 107.9}
{"reaction": "CSCOc1ccc(Cl)c(C(F)(F)F)c1 + Cl -> CSCOc1cccc(C(F)(F)F)c1 + ClCl", "type": "reverse of the chlorination of the aromatic ring", "delta_h_kj_per_mol": 107.3, "delta_g_kj_per_mol": 104.1}
{"reaction": "CS(=O)COc1cccc(C(F)(F)F)c1 + O -> CSCOc1cccc(C(F)(F)F)c1 + OO", "type": "reverse of the oxidation of the sulfur atom with hydrogen peroxide", "delta_h_kj_per_mol": 205.9, "delta_g_kj_per_mol": 197.9}
{"reaction": "CSCOc1cccc(C(F)(F)F)c1[N+](=O)[O-] + O -> CSCOc1cccc(C(F)(F)F)c1 + O[N+](=O)[O-]", "type": "reverse of the nitration of the aromatic ring with nitric acid", "delta_h_kj_per_mol": 85.6, "delta_g_kj_per_mol": 78.1}